Computed conformers of C=C[C@H]1CCCC[C@@H](CN)C1 (isolated molecules, atoms numbered as in the SMILES, hydrogens last, from a machine-learned potential, ±0.1 kcal/mol):

conformer	shape	ΔE (kcal/mol)
1	C1-C2-C3-C4 -4°; C7-C8-C9-N10 -168°; C8-C9-N10-H27 -173°	0.00
2	C1-C2-C3-C4 115°; C7-C8-C9-N10 -58°; C8-C9-N10-H27 -173°	0.07
3	C1-C2-C3-C4 113°; C7-C8-C9-N10 -169°; C8-C9-N10-H27 -62°	0.25
4	C1-C2-C3-C4 115°; C7-C8-C9-N10 -55°; C8-C9-N10-H27 -66°	0.45
5	C1-C2-C3-C4 112°; C7-C8-C9-N10 67°; C8-C9-N10-H27 167°	0.78